## Heats of reaction, computed (isolated molecules, 298.15 K, from a machine-learned potential, ±3 kJ/mol)

reaction: reaction enthalpy (kJ/mol)
- C=Cc1cc(=O)cco1 + BrBr -> O=c1ccoc(C(Br)CBr)c1: -101.1
- C=Cc1cc(=O)cco1 + C=CC=C -> O=c1ccoc(C2CC=CCC2)c1: -158.5
- C=Cc1cc(=O)cco1 + O -> O=c1ccoc(CCO)c1: -28.9
- C=Cc1cc(=O)cco1 + C -> C=C + Cc1cc(=O)cco1: 25.5
- CC(=O)Cc1cc(=O)cco1 + ClCl -> CC(=O)Cc1occc(=O)c1Cl + Cl: -111.0
- CC(=O)Cc1cc(=O)cco1 + C -> CC=O + CCc1cc(=O)cco1: 31.0
- CC(=O)Cc1cc(=O)cco1 + C -> CC + O=CCc1cc(=O)cco1: 44.7
- CC(=O)Cc1cc(=O)cco1 + O[N+](=O)[O-] -> CC(=O)Cc1cc(=O)cc([N+](=O)[O-])o1 + O: -97.0
- CC(=O)Nc1cc(=O)cco1 + ClCl -> CC(=O)Nc1occc(=O)c1Cl + Cl: -101.6
- CC(=O)Nc1cc(=O)cco1 + O -> CC(=O)O + Nc1cc(=O)cco1: -8.0
- CC(=O)Nc1cc(=O)cco1 + ClCl -> O=C(CCl)Nc1cc(=O)cco1 + Cl: -109.4
- CC(=O)Nc1cc(=O)cco1 + C -> CC + O=CNc1cc(=O)cco1: 39.1
- CC(=O)c1cc(=O)cco1 + O[N+](=O)[O-] -> CC(=O)c1cc(=O)c([N+](=O)[O-])co1 + O: -84.9
- CC(=O)c1cc(=O)cco1 + ClCl -> CC(=O)c1cc(=O)c(Cl)co1 + Cl: -107.3
- CC(=O)c1cc(=O)cco1 + O[N+](=O)[O-] -> CC(=O)c1occc(=O)c1[N+](=O)[O-] + O: -74.3
- CC(=O)c1cc(=O)cco1 + [H][H] -> CC(O)c1cc(=O)cco1: -64.0
- CC(C)(C)c1cc(=O)cco1 + C -> CC + CC(C)c1cc(=O)cco1: 19.4
- CC(C)(C)c1cc(=O)cco1 + ClCl -> CC(C)(C)c1cc(=O)c(Cl)co1 + Cl: -109.1
- CC(C)(C)c1cc(=O)cco1 + ClCl -> CC(C)(CCl)c1cc(=O)cco1 + Cl: -116.8
- CC(C)(C)c1cc(=O)cco1 + C -> CC(C)C + Cc1cc(=O)cco1: 16.2
- CC(C)c1cc(=O)cco1 + ClCl -> CC(CCl)c1cc(=O)cco1 + Cl: -116.0
- CC(C)c1cc(=O)cco1 + O[N+](=O)[O-] -> CC(C)c1cc(=O)c([N+](=O)[O-])co1 + O: -90.0
- CC(C)c1cc(=O)cco1 + C -> CCC + Cc1cc(=O)cco1: 15.6
- CC(C)c1cc(=O)cco1 + O[N+](=O)[O-] -> CC(C)c1cc(=O)cc([N+](=O)[O-])o1 + O: -99.3
- CCc1cc(=O)cco1 + ClCl -> CC(Cl)c1cc(=O)cco1 + Cl: -115.3
- CCc1cc(=O)cco1 + O[N+](=O)[O-] -> CCc1cc(=O)cc([N+](=O)[O-])o1 + O: -98.1
- CCc1cc(=O)cco1 + O[N+](=O)[O-] -> CCc1cc(=O)c([N+](=O)[O-])co1 + O: -90.1
- CCc1cc(=O)cco1 + ClCl -> CCc1cc(=O)cc(Cl)o1 + Cl: -116.0
- CN(C)c1cc(=O)cco1 + ClCl -> CN(C)c1cc(=O)cc(Cl)o1 + Cl: -116.0
- CN(C)c1cc(=O)cco1 + O[N+](=O)[O-] -> CN(C)c1occc(=O)c1[N+](=O)[O-] + O: -87.1
- CN(C)c1cc(=O)cco1 + O[N+](=O)[O-] -> CN(C)c1cc(=O)c([N+](=O)[O-])co1 + O: -91.8
- CN(C)c1cc(=O)cco1 + ClCl -> CN(C)c1occc(=O)c1Cl + Cl: -93.6
- COC(=O)c1cc(=O)cco1 + C -> COC=O + Cc1cc(=O)cco1: 7.6
- COC(=O)c1cc(=O)cco1 + ClCl -> O=C(OCCl)c1cc(=O)cco1 + Cl: -107.6
- COC(=O)c1cc(=O)cco1 + O -> CO + O=C(O)c1cc(=O)cco1: 23.1
- COC(=O)c1cc(=O)cco1 + O[N+](=O)[O-] -> COC(=O)c1cc(=O)cc([N+](=O)[O-])o1 + O: -91.7
- COCc1cc(=O)cco1 + C -> COC + Cc1cc(=O)cco1: 9.3
- COCc1cc(=O)cco1 + O[N+](=O)[O-] -> COCc1cc(=O)cc([N+](=O)[O-])o1 + O: -97.7
- COCc1cc(=O)cco1 + ClCl -> COCc1cc(=O)c(Cl)co1 + Cl: -108.7
- COCc1cc(=O)cco1 + ClCl -> COC(Cl)c1cc(=O)cco1 + Cl: -130.6
- COc1ccc(-c2cc(=O)cco2)cc1 + O[N+](=O)[O-] -> COc1ccc(-c2cc(=O)cc([N+](=O)[O-])o2)cc1 + O: -100.8
- COc1ccc(-c2cc(=O)cco2)cc1 + ClCl -> O=c1ccoc(-c2ccc(OCCl)cc2)c1 + Cl: -123.9
- COc1ccc(-c2cc(=O)cco2)cc1 + ClCl -> COc1ccc(-c2cc(=O)cc(Cl)o2)cc1 + Cl: -116.3
- COc1ccc(-c2cc(=O)cco2)cc1 + ClCl -> COc1ccc(-c2cc(=O)cco2)c(Cl)c1 + Cl: -108.9
- CS(=O)(=O)c1cc(=O)cco1 + ClCl -> O=c1ccoc(S(=O)(=O)CCl)c1 + Cl: -93.2
- CS(=O)(=O)c1cc(=O)cco1 + O[N+](=O)[O-] -> CS(=O)(=O)c1cc(=O)cc([N+](=O)[O-])o1 + O: -88.5
- CS(=O)(=O)c1cc(=O)cco1 + ClCl -> CS(=O)(=O)c1cc(=O)cc(Cl)o1 + Cl: -112.0
- CS(=O)(=O)c1cc(=O)cco1 + ClCl -> CS(=O)(=O)c1cc(=O)c(Cl)co1 + Cl: -105.5